Bond dissociation enthalpies of NC(=O)CC(=O)C(O)c1ccncc1, computed (gas phase, 298.15 K, machine-learned potential, ±2 kJ/mol)

bond  radicals formed                    bond dissociation enthalpy (kJ/mol)
N-H   [NH]C(=O)CC(=O)C(O)c1ccncc1 + [H]  480
C-H   NC(=O)CC(=O)C(O)c1[c]cncc1 + [H]   477
O-H   NC(=O)CC(=O)C([O])c1ccncc1 + [H]   454
C-H   NC(=O)CC(=O)C(O)c1c[c]ncc1 + [H]   448
C-N   [NH2] + O=[C]CC(=O)C(O)c1ccncc1    424
C-H   NC(=O)[CH]C(=O)C(O)c1ccncc1 + [H]  385
C-C   [CH2]C(N)=O + O=[C]C(O)c1ccncc1    355
C-C   NC(=O)CC(=O)[CH]O + [c]1ccncc1     346
C-O   NC(=O)CC(=O)[CH]c1ccncc1 + [OH]    345
C-C   N[C]=O + [CH2]C(=O)C(O)c1ccncc1    343
C-H   NC(=O)CC(=O)[C](O)c1ccncc1 + [H]   312
C-C   NC(=O)C[C]=O + O[CH]c1ccncc1       296